**Proton affinities, computed (gas phase, 298.15 K, ±1.9 kJ/mol)**

**O=C(C1CO1)[N+](=O)[O-]**

{"ion_formed": "O=C(C1C[OH+]1)[N+](=O)[O-]", "atom": "O", "proton_affinity_kj_per_mol": 714.8}
{"ion_formed": "O=[N+]([O-])C(=[OH+])C1CO1", "atom": "O", "proton_affinity_kj_per_mol": 696.6}

**O=C(CCO)C1CO1**

{"ion_formed": "OCCC(=[OH+])C1CO1", "atom": "O", "proton_affinity_kj_per_mol": 832.9}
{"ion_formed": "O=C(CCO)C1C[OH+]1", "atom": "O", "proton_affinity_kj_per_mol": 815.7}

**O=C(F)C1CO1**

{"ion_formed": "O=C(F)C1C[OH+]1", "atom": "O", "proton_affinity_kj_per_mol": 728.1}
{"ion_formed": "[OH+]=C(F)C1CO1", "atom": "O", "proton_affinity_kj_per_mol": 725.0}

**O=C(OC(F)(F)F)C1CO1**

{"ion_formed": "[OH+]=C(OC(F)(F)F)C1CO1", "atom": "O", "proton_affinity_kj_per_mol": 762.5}
{"ion_formed": "O=C(OC(F)(F)F)C1C[OH+]1", "atom": "O", "proton_affinity_kj_per_mol": 748.2}

**O=C(Oc1ccccc1)C1CO1**

{"ion_formed": "[OH+]=C(Oc1ccccc1)C1CO1", "atom": "O", "proton_affinity_kj_per_mol": 836.5}
{"ion_formed": "O=C(Oc1ccccc1)C1C[OH+]1", "atom": "O", "proton_affinity_kj_per_mol": 800.5}
{"ion_formed": "O=C([OH+]c1ccccc1)C1CO1", "atom": "O", "proton_affinity_kj_per_mol": 764.2}

**O=C([SiH3])C1CO1**

{"ion_formed": "[OH+]=C([SiH3])C1CO1", "atom": "O", "proton_affinity_kj_per_mol": 813.7}
{"ion_formed": "O=C([SiH3])C1C[OH+]1", "atom": "O", "proton_affinity_kj_per_mol": 792.3}

**O=C(c1ccc(C(F)(F)F)cc1)C1CO1**

{"ion_formed": "[OH+]=C(c1ccc(C(F)(F)F)cc1)C1CO1", "atom": "O", "proton_affinity_kj_per_mol": 852.3}
{"ion_formed": "O=C(c1ccc(C(F)(F)F)cc1)C1C[OH+]1", "atom": "O", "proton_affinity_kj_per_mol": 816.7}

**O=C(c1ccc(F)cc1)C1CO1**

{"ion_formed": "[OH+]=C(c1ccc(F)cc1)C1CO1", "atom": "O", "proton_affinity_kj_per_mol": 874.1}

**C1CO1 (ethylene oxide)**

{"ion_formed": "C1C[OH+]1", "atom": "O", "proton_affinity_kj_per_mol": 768.0}

**C1OC1C1CO1 (oxiranyloxirane)**

{"ion_formed": "C1OC1C1C[OH+]1", "atom": "O", "proton_affinity_kj_per_mol": 810.1}

**CC(=O)C1CO1 (acetyloxirane)**

{"ion_formed": "CC(=[OH+])C1CO1", "atom": "O", "proton_affinity_kj_per_mol": 822.6}
{"ion_formed": "CC(=O)C1C[OH+]1", "atom": "O", "proton_affinity_kj_per_mol": 798.0}

**CC(C)(C)C1CO1 (tert-butyloxirane)**

{"ion_formed": "CC(C)(C)C1C[OH+]1", "atom": "O", "proton_affinity_kj_per_mol": 814.9}